Calculated bond dissociation enthalpy by substituent (gas phase, 298.15 K, machine-learned potential, ±0.5 kcal/mol):

substituent	molecule	product	bond dissociation enthalpy (kcal/mol)
hydroxy	NC(S)C(=O)OCO	[NH]C(S)C(=O)OCO + [H]	101.6
ethyl	CCCOC(=O)C(N)S	CCCOC(=O)C([NH])S + [H]	101.2
trifluoromethyl	NC(S)C(=O)OCC(F)(F)F	[NH]C(S)C(=O)OCC(F)(F)F + [H]	101.8
benzyl	NC(S)C(=O)OCCc1ccccc1	[NH]C(S)C(=O)OCCc1ccccc1 + [H]	101.6
amino	NCOC(=O)C(N)S	[NH]C(S)C(=O)OCN + [H]	101.4
cyclopropyl	NC(S)C(=O)OCC1CC1	[NH]C(S)C(=O)OCC1CC1 + [H]	100.1
nitro	NC(S)C(=O)OC[N+](=O)[O-]	[NH]C(S)C(=O)OC[N+](=O)[O-] + [H]	102.8
phenyl	NC(S)C(=O)OCc1ccccc1	[NH]C(S)C(=O)OCc1ccccc1 + [H]	101.8
fluoro	NC(S)C(=O)OCF	[NH]C(S)C(=O)OCF + [H]	101.7
methylsulfonyl	CS(=O)(=O)COC(=O)C(N)S	CS(=O)(=O)COC(=O)C([NH])S + [H]	101.3
methoxy	COCOC(=O)C(N)S	COCOC(=O)C([NH])S + [H]	100.7
hydroxymethyl	NC(S)C(=O)OCCO	[NH]C(S)C(=O)OCCO + [H]	101.7

substituent	molecule	product	bond dissociation enthalpy (kcal/mol)
trimethylsilyl	C[Si](C)(C)CN(C=O)CF	C[Si](C)(C)C[N]CF + [CH]=O	91.6
H	CN(C=O)CF	C[N]CF + [CH]=O	94.8
phenyl	O=CN(CF)Cc1ccccc1	[CH]=O + FC[N]Cc1ccccc1	96.3
hydroxy	O=CN(CO)CF	[CH]=O + OC[N]CF	96.0
4-methylphenyl	Cc1ccc(CN(C=O)CF)cc1	Cc1ccc(C[N]CF)cc1 + [CH]=O	96.3
vinyl	C=CCN(C=O)CF	C=CC[N]CF + [CH]=O	95.9

substituent	molecule	product	bond dissociation enthalpy (kcal/mol)
methoxy	COCNC(=O)OCC(C)(C)C	COC[N]C(=O)OCC(C)(C)C + [H]	107.5
mercapto	CC(C)(C)COC(=O)NCS	CC(C)(C)COC(=O)[N]CS + [H]	107.7
isopropyl	CC(C)CNC(=O)OCC(C)(C)C	CC(C)C[N]C(=O)OCC(C)(C)C + [H]	107.2
methylsulfonyl	CC(C)(C)COC(=O)NCS(C)(=O)=O	CC(C)(C)COC(=O)[N]CS(C)(=O)=O + [H]	111.1
phenyl	CC(C)(C)COC(=O)NCc1ccccc1	CC(C)(C)COC(=O)[N]Cc1ccccc1 + [H]	106.4
bromo	CC(C)(C)COC(=O)NCBr	CC(C)(C)COC(=O)[N]CBr + [H]	108.9
acetyl	CC(=O)CNC(=O)OCC(C)(C)C	CC(=O)C[N]C(=O)OCC(C)(C)C + [H]	109.3
cyclopropyl	CC(C)(C)COC(=O)NCC1CC1	CC(C)(C)COC(=O)[N]CC1CC1 + [H]	107.2
acetoxy	CC(=O)OCNC(=O)OCC(C)(C)C	CC(=O)OC[N]C(=O)OCC(C)(C)C + [H]	111.3
methyl	CCNC(=O)OCC(C)(C)C	CC[N]C(=O)OCC(C)(C)C + [H]	107.1
trifluoromethyl	CC(C)(C)COC(=O)NCC(F)(F)F	CC(C)(C)COC(=O)[N]CC(F)(F)F + [H]	109.3
aminomethyl	CC(C)(C)COC(=O)NCCN	CC(C)(C)COC(=O)[N]CCN + [H]	108.3